**Conformers, calculated (gas phase, atoms numbered as in the SMILES, hydrogens last, from a machine-learned potential, ±0.1 kcal/mol)**

CS/C(CCl)=N\O:

| conformer | shape | energy above the lowest (kcal/mol) |
| --- | --- | --- |
| 1 | C1-S2-C3-C4 139°; S2-C3-C4-Cl5 -76°; C3-N6-O7-H13 -178° | 0.00 |
| 2 | C1-S2-C3-C4 -140°; S2-C3-C4-Cl5 -60°; C3-N6-O7-H13 178° | 0.15 |
| 3 | C1-S2-C3-C4 -103°; S2-C3-C4-Cl5 -65°; C3-N6-O7-H13 9° | 2.16 |

CSC/C=N\CSC:

| conformer | shape | energy above the lowest (kcal/mol) |
| --- | --- | --- |
| 1 | C1-S2-C3-C4 -66°; S2-C3-C4-N5 110°; C4-N5-C6-S7 -124°; N5-C6-S7-C8 -64° | 0.00 |
| 2 | C1-S2-C3-C4 -66°; S2-C3-C4-N5 115°; C4-N5-C6-S7 78°; N5-C6-S7-C8 62° | 0.03 |
| 3 | C1-S2-C3-C4 65°; S2-C3-C4-N5 -133°; C4-N5-C6-S7 87°; N5-C6-S7-C8 61° | 0.19 |

Cc1ccc([C@@H](O)CC=O)cc1:

| conformer | shape | energy above the lowest (kcal/mol) |
| --- | --- | --- |
| 1 | C4-C5-C6-O7 156°; C5-C6-O7-H19 -176°; C5-C6-C8-C9 179°; C6-C8-C9-O10 5°; hydrogen bond O7-H···O10 2.12 Å | 0.00 |
| 2 | C4-C5-C6-O7 140°; C5-C6-O7-H19 -51°; C5-C6-C8-C9 72°; C6-C8-C9-O10 10° | 1.58 |
| 3 | C4-C5-C6-O7 -7°; C5-C6-O7-H19 70°; C5-C6-C8-C9 -68°; C6-C8-C9-O10 -16°; hydrogen bond O7-H···O10 2.03 Å | 1.61 |
| 4 | C4-C5-C6-O7 -39°; C5-C6-O7-H19 -55°; C5-C6-C8-C9 178°; C6-C8-C9-O10 -107° | 2.07 |
| 5 | C4-C5-C6-O7 150°; C5-C6-O7-H19 -53°; C5-C6-C8-C9 -60°; C6-C8-C9-O10 134° | 2.77 |

CN(CC(=O)O)C(=O)CBr:

| conformer | shape | energy above the lowest (kcal/mol) |
| --- | --- | --- |
| 1 | C1-N2-C3-C4 79°; N2-C3-C4-O5 -4°; C3-C4-O6-H16 180°; C1-N2-C7-O8 -167°; N2-C7-C9-Br10 72° | 0.00 |
| 2 | C1-N2-C3-C4 97°; N2-C3-C4-O5 -114°; C3-C4-O6-H16 -1°; C1-N2-C7-O8 -172°; N2-C7-C9-Br10 68°; hydrogen bond O6-H···O8 1.78 Å | 0.42 |
| 3 | C1-N2-C3-C4 -91°; N2-C3-C4-O5 114°; C3-C4-O6-H16 1°; C1-N2-C7-O8 169°; N2-C7-C9-Br10 82°; hydrogen bond O6-H···O8 1.79 Å | 0.66 |
| 4 | C1-N2-C3-C4 -79°; N2-C3-C4-O5 5°; C3-C4-O6-H16 180°; C1-N2-C7-O8 166°; N2-C7-C9-Br10 80° | 0.67 |
| 5 | C1-N2-C3-C4 83°; N2-C3-C4-O5 179°; C3-C4-O6-H16 178°; C1-N2-C7-O8 -168°; N2-C7-C9-Br10 -78° | 1.67 |

C[C@@H]1CCC[C@@H]1NC(=O)c1cnnnc1:

| conformer | shape | energy above the lowest (kcal/mol) |
| --- | --- | --- |
| 1 | C5-C6-N7-C8 150°; C6-N7-C8-O9 1°; N7-C8-C10-C11 158° | 0.00 |
| 2 | C5-C6-N7-C8 152°; C6-N7-C8-O9 -2°; N7-C8-C10-C11 21° | 0.01 |
| 3 | C5-C6-N7-C8 164°; C6-N7-C8-O9 -4°; N7-C8-C10-C11 -161° | 0.10 |
| 4 | C5-C6-N7-C8 81°; C6-N7-C8-O9 2°; N7-C8-C10-C11 -20° | 0.37 |
| 5 | C5-C6-N7-C8 83°; C6-N7-C8-O9 4°; N7-C8-C10-C11 -23° | 0.74 |

CC[C@@](C)(N)c1c(C=O)nnnc1C(=O)O[C@@](NC)(NO)P(C)C:

| conformer | shape | energy above the lowest (kcal/mol) |
| --- | --- | --- |
| 1 | C1-C2-C3-C4 178°; C2-C3-N5-H33 -146°; C2-C3-C6-C7 -139°; C6-C7-C8-O9 -46°; N12-C13-C14-O15 -116°; hydrogen bond N5-H···O9 2.22 Å; hydrogen bond O21-H···O15 2.00 Å | 0.00 |
| 2 | C1-C2-C3-C4 -47°; C2-C3-N5-H33 -143°; C2-C3-C6-C7 53°; C6-C7-C8-O9 1°; N12-C13-C14-O15 107°; hydrogen bond O21-H···O15 2.03 Å | 1.28 |
| 3 | C1-C2-C3-C4 179°; C2-C3-N5-H33 -25°; C2-C3-C6-C7 -137°; C6-C7-C8-O9 -54°; N12-C13-C14-O15 -116°; hydrogen bond N5-H···O9 2.29 Å; hydrogen bond N18-H···O15 2.29 Å; hydrogen bond N20-H···O15 2.19 Å | 2.30 |
| 4 | C1-C2-C3-C4 63°; C2-C3-N5-H33 61°; C2-C3-C6-C7 153°; C6-C7-C8-O9 27°; N12-C13-C14-O15 -62°; hydrogen bond N20-H···O15 2.24 Å | 3.20 |
| 5 | C1-C2-C3-C4 -66°; C2-C3-N5-H33 66°; C2-C3-C6-C7 -149°; C6-C7-C8-O9 -14°; N12-C13-C14-O15 -113°; hydrogen bond N5-H···O9 2.02 Å; hydrogen bond N18-H···O15 2.25 Å | 4.13 |